Interaction energies, calculated (gas phase, molecules kept rigid in the shapes that they have in contact, zero with the same shapes far apart, machine-learned potential, ±0.1 kcal/mol)

**CS(=O)(=O)O and F (hydrogen fluoride), O···H**

| distance (Å) | interaction energy (kcal/mol) |
| --- | --- |
| 1.31 | -1.5 |
| 1.51 | -10.5 |
| 1.71 | -12.3 |
| 1.91 | -11.4 |
| 2.11 | -9.4 |
| 2.41 | -6.4 |
| 2.71 | -4.0 |
| 3.21 | -1.7 |
| 3.71 | -0.6 |
| 4.71 | 0.0 |
| 5.71 | 0.1 |
| 7.71 | 0.1 |

**C=O (formaldehyde) and O=c1cccc[nH]1 (2-pyridone), O···H**

| distance (Å) | interaction energy (kcal/mol) |
| --- | --- |
| 1.51 | -3.6 |
| 1.71 | -8.9 |
| 1.91 | -10.0 |
| 2.11 | -9.4 |
| 2.31 | -8.2 |
| 2.61 | -6.2 |
| 2.91 | -4.7 |
| 3.41 | -2.9 |
| 3.91 | -1.9 |
| 4.91 | -0.9 |
| 5.91 | -0.5 |
| 7.91 | -0.2 |

**[NH4+] (ammonium) and COC (dimethyl ether), H···O**

| distance (Å) | interaction energy (kcal/mol) |
| --- | --- |
| 1.13 | -9.9 |
| 1.33 | -23.4 |
| 1.53 | -26.2 |
| 1.73 | -24.8 |
| 1.93 | -22.0 |
| 2.23 | -17.5 |
| 2.53 | -13.8 |
| 3.03 | -9.5 |
| 3.53 | -6.9 |
| 4.53 | -4.1 |
| 5.53 | -2.7 |
| 7.53 | -1.5 |

**C=CN1CC1 and FC(F)F (fluoroform), N···H**

| distance (Å) | interaction energy (kcal/mol) |
| --- | --- |
| 1.86 | -2.2 |
| 2.06 | -4.4 |
| 2.26 | -4.9 |
| 2.46 | -4.6 |
| 2.66 | -4.1 |
| 2.96 | -3.2 |
| 3.26 | -2.4 |
| 3.76 | -1.5 |
| 4.26 | -1.0 |
| 5.26 | -0.5 |
| 6.26 | -0.2 |
| 8.26 | -0.1 |

**C#N (hydrogen cyanide) and Fc1ccccc1 (fluorobenzene), C···C**

| distance (Å) | interaction energy (kcal/mol) |
| --- | --- |
| 3.20 | -1.9 |
| 3.40 | -3.3 |
| 3.60 | -3.6 |
| 3.80 | -3.4 |
| 4.00 | -3.0 |
| 4.30 | -2.4 |
| 4.60 | -1.9 |
| 5.10 | -1.2 |
| 5.60 | -0.8 |
| 6.60 | -0.4 |
| 7.60 | -0.2 |
| 9.60 | -0.1 |

**ClC[C@@H]1CO1 and OC=O, O···H**

| distance (Å) | interaction energy (kcal/mol) |
| --- | --- |
| 1.35 | -2.6 |
| 1.55 | -9.4 |
| 1.75 | -10.9 |
| 1.95 | -10.1 |
| 2.15 | -8.7 |
| 2.45 | -6.5 |
| 2.75 | -4.7 |
| 3.25 | -2.7 |
| 3.75 | -1.6 |
| 4.75 | -0.7 |
| 5.75 | -0.3 |
| 7.75 | -0.1 |